**Conformers of CO[C@H](NC(=O)c1ccccc1)C(N)=O, computed (gas phase, atoms numbered as in the SMILES, hydrogens last, from a machine-learned potential, ±0.4 kJ/mol)**

conformer	shape	ΔE (kJ/mol)
1	C1-O2-C3-N4 -68°; O2-C3-N4-C5 101°; C3-N4-C5-O6 -11°; N4-C5-C7-C8 -165°; O2-C3-C13-N14 -41°	0.00
2	C1-O2-C3-N4 -66°; O2-C3-N4-C5 103°; C3-N4-C5-O6 -17°; N4-C5-C7-C8 -24°; O2-C3-C13-N14 -42°	0.53
3	C1-O2-C3-N4 53°; O2-C3-N4-C5 88°; C3-N4-C5-O6 -9°; N4-C5-C7-C8 -162°; O2-C3-C13-N14 -44°	7.56
4	C1-O2-C3-N4 53°; O2-C3-N4-C5 87°; C3-N4-C5-O6 -12°; N4-C5-C7-C8 -21°; O2-C3-C13-N14 -46°	8.75
5	C1-O2-C3-N4 54°; O2-C3-N4-C5 103°; C3-N4-C5-O6 157°; N4-C5-C7-C8 -34°; O2-C3-C13-N14 -50°	21.97